# Electron affinities of radicals, computed (isolated molecules, 298.15 K, ±0.5 kcal/mol)

radical: anion; electron affinity (kcal/mol)
CN=C([CH]C(N)=O)OC: CN=C([CH-]C(N)=O)OC; 49.5
CN=C(CC([NH])=O)OC: CN=C(CC([NH-])=O)OC; 72.2
CC(C)[CH]S(C)=O: CC(C)[CH-]S(C)=O; 36.0
[CH2]S(=O)CC(C)C: [CH2-]S(=O)CC(C)C; 41.6
c1nsc2c1CC[N]2: c1nsc2c1CC[N-]2; 41.1